**Conformers, calculated (gas phase, atoms numbered as in the SMILES, hydrogens last, ±0.4 kJ/mol)**

NC(=O)[C@H](N)C(=O)NCCc1ccccc1:

conformer: shape | energy above the lowest (kJ/mol)
1: H17-N1-C2-O3 167°; N1-C2-C4-N5 174°; C2-C4-N5-H20 8°; C2-C4-C6-O7 -63°; C4-C6-N8-C9 -170°; hydrogen bond N1-H···O7 2.00 Å; hydrogen bond N5-H···O3 2.06 Å; hydrogen bond N8-H···N5 2.11 Å | 0.00
2: H17-N1-C2-O3 8°; N1-C2-C4-N5 176°; C2-C4-N5-H20 126°; C2-C4-C6-O7 -61°; C4-C6-N8-C9 -171°; hydrogen bond N1-H···O7 1.99 Å; hydrogen bond N5-H···O3 2.06 Å; hydrogen bond N8-H···N5 2.11 Å | 0.51
3: H17-N1-C2-O3 -1°; N1-C2-C4-N5 4°; C2-C4-N5-H20 -128°; C2-C4-C6-O7 133°; C4-C6-N8-C9 172°; hydrogen bond N5-H···O7 2.05 Å; hydrogen bond N8-H···O3 1.99 Å | 2.73
4: H17-N1-C2-O3 -180°; N1-C2-C4-N5 6°; C2-C4-N5-H20 -135°; C2-C4-C6-O7 139°; C4-C6-N8-C9 -178°; hydrogen bond N5-H···O7 2.06 Å; hydrogen bond N8-H···O3 1.99 Å | 6.71

O=C(Nc1cnno1)N[C@]1(NC(=O)c2ncncn2)CC[C@@H]1Br:

1: O1-C2-N3-C4 -1°; C2-N3-C4-C5 -1°; O1-C2-N9-C10 13°; C2-N9-C10-N11 60°; N9-C10-N11-C12 53° | 0.00
2: O1-C2-N3-C4 2°; C2-N3-C4-C5 -1°; O1-C2-N9-C10 -19°; C2-N9-C10-N11 169°; N9-C10-N11-C12 48°; hydrogen bond N9-H···O13 1.97 Å | 13.61
3: O1-C2-N3-C4 -163°; C2-N3-C4-C5 8°; O1-C2-N9-C10 -6°; C2-N9-C10-N11 -47°; N9-C10-N11-C12 -65° | 17.69
4: O1-C2-N3-C4 -162°; C2-N3-C4-C5 7°; O1-C2-N9-C10 -5°; C2-N9-C10-N11 -47°; N9-C10-N11-C12 -67° | 17.70

C=C[C@H](O)O/C(=C/OC(F)(F)F)c1nnc(C#N)s1:

1: C1-C2-C3-O4 -17°; C2-C3-O4-H24 -46°; C2-C3-O5-C6 -161°; C3-O5-C6-C7 -106°; C6-C7-O8-C9 -164° | 0.00
2: C1-C2-C3-O4 -17°; C2-C3-O4-H24 -50°; C2-C3-O5-C6 -163°; C3-O5-C6-C7 -20°; C6-C7-O8-C9 176° | 6.16
3: C1-C2-C3-O4 -128°; C2-C3-O4-H24 154°; C2-C3-O5-C6 148°; C3-O5-C6-C7 -131°; C6-C7-O8-C9 -151°; hydrogen bond O4-H···N14 2.20 Å | 6.18
4: C1-C2-C3-O4 128°; C2-C3-O4-H24 152°; C2-C3-O5-C6 146°; C3-O5-C6-C7 -127°; C6-C7-O8-C9 -178°; hydrogen bond O4-H···N14 2.22 Å | 8.29
5: C1-C2-C3-O4 -112°; C2-C3-O4-H24 -47°; C2-C3-O5-C6 -164°; C3-O5-C6-C7 -20°; C6-C7-O8-C9 151° | 9.47

COC(=O)N1CCO[C@H](F)C1:

1: C1-O2-C3-O4 -1°; O2-C3-N5-C6 11° | 0.00
2: C1-O2-C3-O4 -1°; O2-C3-N5-C6 171° | 7.81
3: C1-O2-C3-O4 1°; O2-C3-N5-C6 -10° | 8.38
4: C1-O2-C3-O4 0°; O2-C3-N5-C6 1° | 9.96

O=C/C=C/C=N\F:

1: O1-C2-C3-C4 -180°; C3-C4-C5-N6 -180° | 0.00
2: O1-C2-C3-C4 0°; C3-C4-C5-N6 -180° | 8.34
3: O1-C2-C3-C4 180°; C3-C4-C5-N6 0° | 13.00
4: O1-C2-C3-C4 0°; C3-C4-C5-N6 0° | 17.42

O=C/C=C\C=N\F:

1: O1-C2-C3-C4 0°; C3-C4-C5-N6 179° | 0.00
2: O1-C2-C3-C4 175°; C3-C4-C5-N6 -36° | 11.39